Distorted molecules, computed positions (Å), displacements from the relaxed shape (Å), forces (eV/Å, ±0.009) and work on the way back, half of force times distance (eV). Atoms in the order of the SMILES, hydrogens last

C=C/C=C(\CC#N)C(=O)C#CC:

atom x y z dx dy dz Fx Fy Fz work
C1 -1.662 -1.529 2.415 -0.109 -0.165 -0.061 9.845 10.823 -1.880 1.372
C2 -1.210 -1.477 1.194 0.165 -0.019 0.043 -4.670 -4.083 -1.814 0.385
C3 -0.403 -0.716 0.358 0.054 -0.124 -0.084 -0.950 3.317 14.186 0.827
C4 -0.216 -0.762 -0.798 -0.006 -0.133 0.084 0.799 -0.430 -18.885 0.767
C5 -1.056 -1.710 -1.927 -0.199 -0.102 -0.096 15.233 -1.164 0.858 1.498
C6 -2.282 -1.485 -2.099 0.022 -0.066 -0.165 -5.180 0.789 -0.370 0.052
N7 -3.397 -1.453 -1.999 0.053 -0.174 -0.011 -5.238 0.602 -0.128 0.190
C8 0.721 0.254 -1.582 -0.034 -0.058 -0.084 3.252 1.359 2.432 0.197
O9 1.284 0.374 -2.677 0.282 0.092 0.013 -2.801 -1.708 0.896 0.468
C10 1.393 1.161 -0.560 -0.018 -0.115 0.072 4.104 6.764 4.811 0.253
C11 2.076 2.126 0.161 0.093 0.031 0.115 -8.734 -11.508 -8.841 1.093
C12 2.681 3.113 0.796 0.002 0.018 -0.049 3.673 -0.758 3.998 0.101
H13 -1.151 -0.625 3.072 -0.144 0.009 0.013 -0.882 -2.058 -1.006 -0.048
H14 -2.188 -1.965 3.001 0.054 0.043 0.001 -7.053 -6.237 5.639 0.322
H15 -1.946 -2.095 0.670 -0.005 0.093 0.082 0.767 -0.776 -1.044 0.081
H16 -0.038 0.174 0.868 -0.108 0.026 -0.166 0.911 -0.072 0.166 0.064
H17 -0.363 -1.577 -2.930 0.054 -0.103 -0.112 -1.783 -0.222 2.272 0.164
H18 -0.690 -2.682 -1.512 -0.021 -0.047 0.004 -1.230 0.184 -0.733 -0.007
H19 2.348 4.021 0.678 0.073 -0.064 0.039 -1.653 4.960 -1.553 0.249
H20 3.712 2.993 0.618 -0.027 -0.109 0.017 1.580 0.598 -0.268 0.056
H21 2.576 3.001 1.849 0.008 0.110 -0.058 0.008 -0.381 1.267 0.058

Sum of the work: 8.142 eV. Energy above the relaxed shape: 8.035 eV

O=C(S)/C=C/[C@@H](O)Cc1ccccc1:

atom x y z dx dy dz Fx Fy Fz work
O1 -2.114 1.241 -3.047 -0.017 -0.005 -0.043 -1.089 0.067 0.360 -0.001
C2 -0.969 0.878 -3.185 -0.007 0.020 -0.054 -3.087 -1.947 4.487 0.130
S3 -0.022 1.467 -4.309 -0.176 -0.053 0.049 6.095 0.131 -3.166 0.617
C4 -0.353 -0.191 -2.187 -0.025 0.007 0.124 6.305 5.930 -9.381 0.640
C5 -1.159 -0.777 -1.515 -0.115 0.069 -0.123 -3.053 -6.453 9.757 0.647
C6 -0.424 -1.890 -0.373 0.083 0.025 0.118 -1.492 -0.690 -6.577 0.459
O7 0.943 -2.179 -0.774 0.076 -0.012 -0.079 -1.672 1.001 1.580 0.132
C8 -0.780 -1.557 0.982 0.030 0.044 -0.004 -0.734 -1.771 2.909 0.056
C9 -0.234 -0.346 1.551 -0.182 0.053 0.078 7.084 -2.776 2.561 0.618
C10 -0.592 0.925 1.381 -0.033 0.034 0.077 0.573 1.278 0.138 -0.018
C11 0.182 2.020 1.719 0.006 0.019 0.015 1.539 -0.841 0.180 0.002
C12 1.488 1.765 2.205 0.054 -0.073 -0.070 -0.578 6.114 1.087 0.277
C13 1.986 0.546 2.306 0.035 -0.014 -0.142 1.327 -5.448 3.418 0.181
C14 1.125 -0.624 2.165 -0.085 -0.074 0.114 -2.866 8.274 -2.438 0.323
H15 -0.702 2.343 -4.935 0.044 -0.041 -0.096 -1.695 1.207 -0.558 0.035
H16 0.707 -0.461 -2.503 -0.007 -0.030 -0.017 -1.362 0.121 1.313 0.008
H17 -2.163 -0.582 -1.191 -0.072 0.002 0.088 -0.392 0.311 -0.752 0.019
H18 -0.947 -2.765 -0.786 0.066 0.086 -0.044 -0.007 -0.139 0.983 0.028
H19 1.391 -1.552 -0.210 0.035 -0.118 0.094 1.117 0.278 0.006 -0.003
H20 -1.819 -1.483 1.155 0.066 -0.037 0.056 -1.715 -0.251 -0.792 0.074
H21 -0.534 -2.424 1.671 0.001 0.054 0.100 0.097 0.818 -0.754 0.016
H22 -1.456 0.995 0.858 0.080 -0.034 -0.001 -2.771 1.031 -1.378 0.128
H23 -0.115 3.018 1.494 0.119 0.026 -0.077 -0.351 0.431 0.152 0.021
H24 2.072 2.713 2.688 0.067 0.011 0.100 -1.195 -2.387 -1.627 0.135
H25 2.959 0.333 2.953 0.035 -0.091 0.055 -1.761 0.695 -1.922 0.115
H26 1.615 -1.466 2.197 0.007 0.079 -0.004 1.687 -4.984 0.412 0.192

Sum of the work: 4.830 eV. Energy above the relaxed shape: 4.990 eV

C=CC[C@@H](C)OC(=O)CC(F)F:

atom x y z dx dy dz Fx Fy Fz work
C1 1.072 0.171 2.675 0.009 -0.005 0.013 0.456 -1.334 -1.508 0.004
C2 1.619 -0.416 1.553 0.026 -0.044 -0.017 -1.487 0.673 2.328 0.054
C3 1.041 -1.670 0.931 -0.031 -0.049 -0.001 4.088 1.256 -0.965 0.094
C4 0.545 -1.416 -0.446 0.000 -0.019 0.033 -1.437 0.189 -0.350 0.008
C5 -0.041 -2.638 -1.066 -0.027 0.021 0.030 0.940 -2.737 0.432 0.035
O6 -0.575 -0.484 -0.387 -0.024 -0.029 0.021 -0.022 1.660 0.047 0.023
C7 -0.305 0.885 -0.656 -0.033 0.059 0.021 -2.833 -4.631 0.964 0.080
O8 0.737 1.208 -1.022 -0.058 -0.034 0.027 3.733 2.138 -1.296 0.162
C9 -1.523 1.695 -0.403 -0.049 -0.003 0.019 0.219 -1.184 -1.456 0.017
C10 -1.479 2.909 -1.186 -0.045 -0.032 0.081 1.315 2.657 -4.541 0.256
F11 -1.709 2.623 -2.672 -0.065 0.009 -0.102 0.494 0.054 3.198 0.179
F12 -2.463 3.758 -0.893 -0.015 -0.009 0.004 -0.294 -0.011 0.405 -0.003
H13 0.233 -0.309 3.202 0.017 -0.031 0.041 0.362 0.336 -0.354 0.009
H14 1.474 1.082 3.093 0.009 -0.002 0.004 0.054 -0.047 -0.007 0.000
H15 2.479 0.063 1.126 0.045 -0.048 0.041 0.238 0.025 -0.426 0.004
H16 1.882 -2.425 0.860 0.016 -0.056 -0.008 -1.032 0.522 0.132 0.023
H17 0.273 -2.007 1.496 0.004 0.036 -0.046 -2.271 -1.294 1.905 0.072
H18 1.306 -1.038 -1.088 -0.013 -0.077 0.020 0.572 0.567 -0.394 0.029
H19 0.815 -3.443 -1.167 0.046 -0.030 0.005 -1.725 1.453 0.044 0.061
H20 -0.453 -2.418 -2.029 -0.052 0.041 0.064 -0.052 0.041 -0.614 0.017
H21 -0.864 -3.102 -0.460 -0.044 -0.045 0.022 0.818 0.527 -0.329 0.033
H22 -1.415 1.956 0.593 0.040 -0.027 -0.037 -0.377 0.555 2.205 0.056
H23 -2.421 1.135 -0.617 -0.025 -0.018 -0.004 -0.181 -0.116 0.238 -0.003
H24 -0.487 3.503 -1.236 0.009 0.018 -0.033 -1.579 -1.296 0.343 0.024

Sum of the work: 1.236 eV. Energy above the relaxed shape: 1.304 eV

CS(=O)(=O)/C=C\C=N\[N+](=O)[O-]:

atom x y z dx dy dz Fx Fy Fz work
C1 1.675 -2.129 0.669 -0.006 0.002 -0.016 1.420 0.781 1.340 0.014
S2 1.810 -0.562 -0.128 0.037 -0.010 -0.036 -3.132 2.647 3.478 0.134
O3 1.557 0.500 0.897 0.041 0.051 -0.003 0.504 -2.454 -2.202 0.049
O4 2.965 -0.499 -0.907 -0.002 0.006 -0.030 2.077 -0.165 -1.327 -0.017
C5 0.436 -0.617 -1.265 0.002 -0.005 -0.024 0.370 0.163 0.832 0.010
C6 -0.710 0.063 -1.178 -0.005 -0.027 0.013 -0.036 -0.293 -1.185 0.004
C7 -1.122 0.982 -0.171 0.005 -0.031 -0.026 0.162 1.025 1.914 0.040
N8 -2.240 1.578 -0.343 0.025 0.001 -0.024 -0.495 0.300 0.068 0.007
N9 -2.566 2.476 0.772 0.016 0.009 -0.002 -0.072 -0.775 1.221 0.005
O10 -2.877 3.593 0.464 -0.024 -0.003 0.025 0.047 0.247 -0.427 0.006
O11 -2.586 2.004 1.915 0.016 0.009 0.023 0.242 0.137 -1.308 0.012
H12 2.558 -2.183 1.365 0.030 -0.014 -0.004 -0.859 0.083 -0.651 0.012
H13 0.761 -2.211 1.226 0.016 -0.003 -0.005 -0.374 0.134 0.149 0.004
H14 1.765 -2.879 -0.061 -0.007 0.028 0.008 0.079 -1.000 -0.929 0.018
H15 0.648 -1.277 -2.075 0.012 -0.007 0.001 -0.011 -0.291 -0.550 -0.001
H16 -1.422 -0.014 -2.001 -0.009 0.011 0.002 0.149 -0.180 0.152 0.002
H17 -0.535 1.188 0.739 -0.030 -0.002 0.015 -0.072 -0.357 -0.573 0.003

Sum of the work: 0.302 eV. Energy above the relaxed shape: 0.308 eV

N#Cc1ccc(CC(=O)O/N=C\Br)cc1:

atom x y z dx dy dz Fx Fy Fz work
N1 3.562 3.594 1.645 0.038 -0.041 0.111 -3.216 -3.046 -0.712 0.038
C2 2.755 2.720 1.452 -0.050 -0.019 0.060 2.992 1.585 0.530 0.074
C3 1.924 1.507 1.233 0.011 -0.122 0.020 -3.266 8.039 1.417 0.494
C4 0.386 1.844 1.340 -0.151 0.028 -0.002 11.695 0.421 -0.527 0.877
C5 -0.277 0.844 1.213 0.044 0.104 0.048 -9.527 -9.707 -1.876 0.759
C6 0.175 -0.567 0.863 -0.006 -0.042 -0.003 -0.127 4.665 1.685 0.100
C7 -0.679 -1.659 0.653 0.071 0.031 0.012 -5.474 -0.048 -0.888 0.200
C8 -0.885 -1.810 -0.823 0.008 0.133 0.018 0.935 -5.096 -1.779 0.351
O9 -0.309 -2.818 -1.420 -0.001 -0.062 0.065 -3.190 5.774 1.871 0.117
O10 -1.940 -0.911 -1.273 -0.146 0.120 0.071 3.149 -2.623 -0.593 0.408
N11 -2.001 -1.148 -2.681 -0.069 -0.017 0.048 0.398 -0.383 0.813 -0.009
C12 -2.613 -0.217 -3.222 0.069 0.007 -0.027 -1.936 1.805 0.962 0.073
Br13 -3.486 1.211 -2.246 0.049 0.068 -0.015 0.364 -0.229 -0.380 -0.004
C14 1.456 -0.762 0.721 -0.103 -0.061 -0.015 3.457 4.456 0.586 0.318
C15 2.416 0.387 0.886 -0.010 0.020 -0.023 -4.269 -4.866 -0.585 0.021
H16 0.149 2.719 1.640 0.000 -0.078 0.063 -1.762 5.817 1.644 0.175
H17 -1.422 1.001 1.272 -0.033 0.116 0.017 1.671 -0.762 -0.012 0.072
H18 -1.762 -1.489 1.034 -0.034 -0.008 -0.035 1.775 -0.202 -0.153 0.027
H19 -0.324 -2.571 1.009 0.023 0.027 -0.072 0.628 -1.357 0.580 0.032
H20 -2.976 -0.211 -4.205 -0.119 0.009 0.054 0.269 -0.266 -1.349 0.054
H21 1.931 -1.616 0.494 -0.021 0.063 0.001 0.984 -3.227 -0.793 0.112
H22 3.382 0.221 0.814 -0.110 -0.010 0.005 4.447 -0.748 -0.441 0.242

Sum of the work: 4.532 eV. Energy above the relaxed shape: 4.430 eV